## Enthalpies of homolysis (calculated, gas phase, 298.15 K, ±0.6 kcal/mol)

### NC(=O)C1OCCC1NC(=O)c1cc2c(o1)NCCC2

bond,radicals formed,enthalpy of homolysis (kcal/mol)
C-N,[NH2] (amino radical) + O=[C]C1OCCC1NC(=O)c1cc2c(o1)NCCC2,103.7
C-C,N[C]=O + O=C(NC1[CH]OCC1)c1cc2c(o1)NCCC2,85.2
C-N,NC(=O)C1[CH]CCO1 + [NH]C(=O)c1cc2c(o1)NCCC2,95.1
C-N,[NH]C1CCOC1C(N)=O + O=[C]c1cc2c(o1)NCCC2,97.1
C-C,NC(=O)C1OCCC1N[C]=O + [c]1cc2c(o1)NCCC2,113.3
N-H,[NH]C(=O)C1OCCC1NC(=O)c1cc2c(o1)NCCC2 + [H] (hydrogen atom),115.1
C-H,NC(=O)[C]1OCCC1NC(=O)c1cc2c(o1)NCCC2 + [H] (hydrogen atom),85.7
C-H,NC(=O)C1O[CH]CC1NC(=O)c1cc2c(o1)NCCC2 + [H] (hydrogen atom),95.3
C-H,NC(=O)C1OC[CH]C1NC(=O)c1cc2c(o1)NCCC2 + [H] (hydrogen atom),99.5
C-H,NC(=O)C1OCC[C]1NC(=O)c1cc2c(o1)NCCC2 + [H] (hydrogen atom),90.9
N-H,NC(=O)C1OCCC1[N]C(=O)c1cc2c(o1)NCCC2 + [H] (hydrogen atom),108.1
C-H,NC(=O)C1OCCC1NC(=O)c1[c]c2c(o1)NCCC2 + [H] (hydrogen atom),120.3
N-H,NC(=O)C1OCCC1NC(=O)c1cc2c(o1)[N]CCC2 + [H] (hydrogen atom),76.6
C-H,NC(=O)C1OCCC1NC(=O)c1cc2c(o1)N[CH]CC2 + [H] (hydrogen atom),92.6
C-H,NC(=O)C1OCCC1NC(=O)c1cc2c(o1)NC[CH]C2 + [H] (hydrogen atom),100.1
C-H,NC(=O)C1OCCC1NC(=O)c1cc2c(o1)NCC[CH]2 + [H] (hydrogen atom),88.2

### NC(=O)C1OCCC1S

bond,radicals formed,enthalpy of homolysis (kcal/mol)
C-N,[NH2] (amino radical) + O=[C]C1OCCC1S,102.7
C-C,N[C]=O + SC1[CH]OCC1,83.2
C-S,NC(=O)C1[CH]CCO1 + [SH] (sulfanyl radical),73.6
N-H,[NH]C(=O)C1OCCC1S + [H] (hydrogen atom),116.1
C-H,NC(=O)[C]1OCCC1S + [H] (hydrogen atom),84.6
C-H,NC(=O)C1O[CH]CC1S + [H] (hydrogen atom),94.7
C-H,NC(=O)C1OC[CH]C1S + [H] (hydrogen atom),98.1
C-H,NC(=O)C1OCC[C]1S + [H] (hydrogen atom),91.6
S-H,NC(=O)C1OCCC1[S] + [H] (hydrogen atom),88.3

### NC(=O)C=CC1OCc2nncnc2O1

bond,radicals formed,enthalpy of homolysis (kcal/mol)
C-N,[NH2] (amino radical) + O=[C]C=CC1OCc2nncnc2O1,99.6
C-C,N[C]=O + [CH]=CC1OCc2nncnc2O1,100.0
C-C,[CH]=CC(N)=O + [CH]1OCc2nncnc2O1,99.8
N-H,[NH]C(=O)C=CC1OCc2nncnc2O1 + [H] (hydrogen atom),112.3
C-H,NC(=O)[C]=CC1OCc2nncnc2O1 + [H] (hydrogen atom),110.6
C-H,NC(=O)C=[C]C1OCc2nncnc2O1 + [H] (hydrogen atom),112.4
C-H,NC(=O)C=C[C]1OCc2nncnc2O1 + [H] (hydrogen atom),81.8
C-H,NC(=O)C=CC1O[CH]c2nncnc2O1 + [H] (hydrogen atom),84.8
C-H,NC(=O)C=CC1OCc2nn[c]nc2O1 + [H] (hydrogen atom),110.3